## Computed reaction enthalpies from bond strengths (gas phase, 298.15 K, bond dissociation enthalpies in kJ/mol, from a machine-learned potential, ±2 kJ/mol)

FC(F)(F)CCSc1nnsn1 + hydrogen, [H][H] -> CC(F)(F)F + CSc1nnsn1: ΔH -48 kJ/mol
  broken: C-C in FC(F)(F)CCSc1nnsn1 362, H-H in hydrogen, [H][H] 435
  formed: C-H in CC(F)(F)F 444, C-H in CSc1nnsn1 401

FC(F)(F)CNc1ncc[nH]1 + hydrogen chloride, Cl -> FC(F)(F)CNc1nc(Cl)c[nH]1 + hydrogen, [H][H]: ΔH 70 kJ/mol
  broken: C-H in FC(F)(F)CNc1ncc[nH]1 494, Cl-H in hydrogen chloride, Cl 431
  formed: C-Cl in FC(F)(F)CNc1nc(Cl)c[nH]1 420, H-H in hydrogen, [H][H] 435